## Reaction enthalpies from bond strengths (calculated, isolated molecules, 298.15 K, bond dissociation enthalpies in kJ/mol, machine-learned potential, ±3 kJ/mol)

C=CC(Cc1ccccc1)SC=CCO + [H][H] -> C=CCSC=CCO + Cc1ccccc1: ΔH -29.6 kJ/mol
  broken: C-C in C=CC(Cc1ccccc1)SC=CCO 256.1, H-H in [H][H] 435.4
  formed: C-H in C=CCSC=CCO 346.4, C-H in Cc1ccccc1 374.7